Isomers, calculated (gas phase, 298.15 K)

C12H15ClN2O3S (±0.8 kcal/mol):

isomer: ΔH relative to the lowest isomer listed (kcal/mol)
O[C@H](c1cnnc2c1OC[C@@H](S)C2)[C@]1(Cl)CCCO1: 0.0
O=C(CCl)Nc1ccccc1O[C@H]1SCC[C@H]1NO: 0.4

C6H12O (±0.3 kcal/mol):

CC[C@H]1CCOC1: 0.0
C=C(C)[C@H](O)CC: 2.1
methoxycyclopentane (COC1CCCC1): 2.7
CCC/C=C/CO: 7.2

C10H9NO3 (±0.2 kcal/mol):

O=CC/C=C/c1cccc([N+](=O)[O-])c1: 0.0
O=CC/C=C\c1cccc([N+](=O)[O-])c1: 1.7

C15H31NO4Si (±0.3 kcal/mol):

CC[C@H]1CC[C@@H](OCCO)[C@H](N)C[C@H]1[Si](C)(C)CC(=O)O: 0.0
CC[C@H]1CC[C@H](OCCO)[C@H](N)C[C@H]1[Si](C)(C)CC(=O)O: 4.7
CC[C@H]1CC[C@H](OCCO)[C@H](N)C[C@@H]1[Si](C)(C)CC(=O)O: 5.7
CC[C@H]1CC[C@H](OCCO)[C@@H](N)C[C@@H]1[Si](C)(C)CC(=O)O: 7.2

C5H10Cl2N2 (±0.19 kcal/mol):

N[C@H]1C[C@H](Cl)[C@@H](Cl)CN1: 0.0
N[C@H]1C[C@@H](Cl)[C@H](Cl)CN1: 0.9
N[C@H]1C[C@@H](Cl)[C@@H](Cl)CN1: 1.0
N[C@H]1C[C@H](Cl)[C@H](Cl)CN1: 1.0

C15H14N4O5 (±0.3 kcal/mol):

CCO/C(=N/c1ccc(C(=O)O)c(C(=O)OC)c1)c1nccnn1: 0.0
CCO/C(=N\c1ccc(C(=O)O)c(C(=O)OC)c1)c1nccnn1: 6.3

C12H14N2O2 (±0.7 kcal/mol):

C=C[C@H](N/C=C\C(=O)O)c1ccc(N)cc1: 0.0
C=C[C@H](CC(=O)O)N/C=C/c1ccncc1: 11.9
C=C[C@H](N/C=C\CC(=O)O)c1ccncc1: 15.8

C13H13ClN6O3S (±0.3 kcal/mol):

O/N=C\[C@H]1C[C@H](/N=N/COc2nc(NO)sc2Cl)c2ccncc21: 0.0
O/N=C/[C@H]1C[C@@H](/N=N/COc2nc(NO)sc2Cl)c2ccncc21: 2.6